Computed positions (nm), relaxed molecules. Atoms in the order of the SMILES, hydrogens last

# CC(C)(C)[C@H]1CC[C@@H](CC(=O)O)C1=O

Double bonds: C10=O11, C13=O14

Angles: C1–C2–C3 109°, C1–C2–C4 109°, C1–C2–C5 112°, C3–C2–C4 108°, C3–C2–C5 109°, C4–C2–C5 110°, C2–C5–C6 117°, C2–C5–C13 117°, C6–C5–C13 103°, C5–C6–C7 106°, C6–C7–C8 107°, C7–C8–C9 117°, C7–C8–C13 105°, C9–C8–C13 111°, C8–C9–C10 113°, C9–C10–O11 126°, C9–C10–O12 112°, O11–C10–O12 123°, C5–C13–C8 109°, C5–C13–O14 128°, C8–C13–O14 123°

C8 [C@@H]: H29, C9, C13 clockwise seen from C7

atom x y z
C1 -0.0132 -0.1832 0.1257
C2 0.1175 -0.1330 0.0645
C3 0.1770 -0.2428 -0.0237
C4 0.2171 -0.1013 0.1762
C5 0.0951 -0.0076 -0.0215
C6 0.0178 -0.0251 -0.1527
C7 -0.0264 0.1166 -0.1940
C8 -0.0339 0.1997 -0.0647
C9 -0.1698 0.2548 -0.0258
C10 -0.2729 0.1475 -0.0062
O11 -0.2520 0.0288 -0.0078
O12 -0.3953 0.1991 0.0153
C13 0.0229 0.1090 0.0444
O14 0.0109 0.1316 0.1625
H15 -0.0878 -0.2053 0.0493
H16 0.0057 -0.2750 0.1816
H17 -0.0555 -0.1098 0.1940
H18 0.2682 -0.2084 -0.0730
H19 0.2025 -0.3297 0.0370
H20 0.1068 -0.2751 -0.1006
H21 0.3126 -0.0683 0.1344
H22 0.2359 -0.1907 0.2358
H23 0.1790 -0.0233 0.2416
H24 0.1941 0.0333 -0.0470
H25 0.0784 -0.0723 -0.2298
H26 -0.0698 -0.0873 -0.1353
H27 0.0466 0.1603 -0.2621
H28 -0.1220 0.1145 -0.2463
H29 0.0343 0.2849 -0.0705
H30 -0.2074 0.3255 -0.0999
H31 -0.1623 0.3089 0.0687
H32 -0.4544 0.1241 0.0299

# C#CCCC[C@H](Br)CCO

Triple bond: C1#C2

Angles: C1–C2–C3 178°, C2–C3–C4 113°, C3–C4–C5 114°, C4–C5–C6 116°, C5–C6–Br7 109°, C5–C6–C8 112°, Br7–C6–C8 111°, C6–C8–C9 116°, C8–C9–O10 114°

C6 [C@H]: H18, Br7, C8 anticlockwise seen from C5

atom x y z
C1 0.0349 0.3457 0.0530
C2 -0.0410 0.2804 -0.0143
C3 -0.1326 0.1979 -0.0930
C4 -0.2017 0.0896 -0.0095
C5 -0.1053 0.0011 0.0687
C6 0.0073 -0.0612 -0.0114
Br7 -0.0690 -0.1675 -0.1597
C8 0.0991 -0.1461 0.0742
C9 0.2202 -0.2061 0.0034
O10 0.1955 -0.3320 -0.0562
H11 0.1012 0.4048 0.1110
H12 -0.2081 0.2619 -0.1386
H13 -0.0774 0.1519 -0.1753
H14 -0.2623 0.0287 -0.0765
H15 -0.2695 0.1372 0.0615
H16 -0.1611 -0.0781 0.1190
H17 -0.0572 0.0612 0.1465
H18 0.0650 0.0149 -0.0635
H19 0.0426 -0.2259 0.1226
H20 0.1352 -0.0792 0.1531
H21 0.2990 -0.2239 0.0762
H22 0.2591 -0.1348 -0.0702
H23 0.1258 -0.3207 -0.1212

# CC#Cc1cc(CF)[nH]n1

Triple bond: C2#C3
Aromatic bonds: C4:C5, C4:N10, C5:C6, C6:N9, N9:N10

Angles: C1–C2–C3 179°, C2–C3–C4 178°, C3–C4–C5 127°, C3–C4–N10 121°, C5–C4–N10 111°, C4–C5–C6 104°, C5–C6–C7 132°, C5–C6–N9 106°, C7–C6–N9 121°, C6–C7–F8 109°, C6–N9–N10 114°, C4–N10–N9 104°

atom x y z
C1 -0.2102 0.0167 -0.3688
C2 -0.1489 0.0090 -0.2368
C3 -0.0996 0.0024 -0.1268
C4 -0.0379 -0.0047 0.0013
C5 0.1000 0.0087 0.0307
C6 0.1076 -0.0061 0.1672
C7 0.2223 -0.0028 0.2624
F8 0.1749 -0.0258 0.3908
N9 -0.0186 -0.0264 0.2103
N10 -0.1096 -0.0263 0.1118
H11 -0.2545 -0.0789 -0.3963
H12 -0.2884 0.0923 -0.3704
H13 -0.1360 0.0427 -0.4441
H14 0.1800 0.0262 -0.0388
H15 0.2952 -0.0802 0.2396
H16 0.2714 0.0944 0.2622
H17 -0.0476 -0.0412 0.3053

# C=C[C@H]([SiH3])O/C=C/C(C)(C)C

Double bonds: C1=C2, C6=C7

Angles: C1–C2–C3 125°, C2–C3–Si4 111°, C2–C3–O5 114°, Si4–C3–O5 105°, C3–O5–C6 118°, O5–C6–C7 128°, C6–C7–C8 125°, C7–C8–C9 108°, C7–C8–C10 113°, C7–C8–C11 109°, C9–C8–C10 109°, C9–C8–C11 109°, C10–C8–C11 109°

C3 [C@H]: H15, Si4, O5 anticlockwise seen from C2
C6=C7 E: O5 and C8 on opposite sides

atom x y z
C1 0.0350 0.2746 0.1324
C2 0.1033 0.2561 0.0196
C3 0.0458 0.2024 -0.1077
Si4 0.0290 0.3392 -0.2377
O5 -0.0857 0.1495 -0.0934
C6 -0.0979 0.0228 -0.0435
C7 -0.0012 -0.0560 0.0033
C8 -0.0214 -0.1968 0.0536
C9 0.0308 -0.2050 0.1974
C10 -0.1678 -0.2396 0.0513
C11 0.0600 -0.2921 -0.0343
H12 0.0827 0.3168 0.2196
H13 -0.0691 0.2466 0.1398
H14 0.2079 0.2845 0.0142
H15 0.1122 0.1249 -0.1481
H16 -0.0713 0.4367 -0.1917
H17 0.1600 0.4057 -0.2535
H18 -0.0119 0.2800 -0.3665
H19 -0.2015 -0.0075 -0.0473
H20 0.1007 -0.0195 0.0081
H21 0.1353 -0.1741 0.2024
H22 -0.0268 -0.1399 0.2632
H23 0.0238 -0.3072 0.2349
H24 -0.2083 -0.2370 -0.0499
H25 -0.2289 -0.1753 0.1148
H26 -0.1768 -0.3417 0.0883
H27 0.0235 -0.2904 -0.1369
H28 0.1653 -0.2638 -0.0352
H29 0.0529 -0.3943 0.0033